## Conformers, calculated (isolated molecules, atoms numbered as in the SMILES, hydrogens last, from a machine-learned potential, ±0.1 kcal/mol)

### NC(=O)CO/C=C\c1ccc(N)cc1

conformer  shape                                                                                      relative energy (kcal/mol)
1          H15-N1-C2-O3 4°; N1-C2-C4-O5 11°; C2-C4-O5-C6 83°; C4-O5-C6-C7 -145°; C6-C7-C8-C9 -17°     0.00
2          H15-N1-C2-O3 2°; N1-C2-C4-O5 9°; C2-C4-O5-C6 84°; C4-O5-C6-C7 -150°; C6-C7-C8-C9 166°      0.02
3          H15-N1-C2-O3 4°; N1-C2-C4-O5 10°; C2-C4-O5-C6 84°; C4-O5-C6-C7 -146°; C6-C7-C8-C9 163°     0.08
4          H15-N1-C2-O3 -1°; N1-C2-C4-O5 8°; C2-C4-O5-C6 -163°; C4-O5-C6-C7 -177°; C6-C7-C8-C9 -166°  1.09
5          H15-N1-C2-O3 -178°; N1-C2-C4-O5 8°; C2-C4-O5-C6 -161°; C4-O5-C6-C7 175°; C6-C7-C8-C9 19°   1.15

### N/C=C\OCCCl

conformer  shape                                                                       relative energy (kcal/mol)
1          H8-N1-C2-C3 148°; C2-C3-O4-C5 -133°; C3-O4-C5-C6 68°; O4-C5-C6-Cl7 61°      0.00
2          H8-N1-C2-C3 -147°; C2-C3-O4-C5 -139°; C3-O4-C5-C6 77°; O4-C5-C6-Cl7 -179°   0.19
3          H8-N1-C2-C3 -16°; C2-C3-O4-C5 152°; C3-O4-C5-C6 -76°; O4-C5-C6-Cl7 180°     0.35
4          H8-N1-C2-C3 -148°; C2-C3-O4-C5 -157°; C3-O4-C5-C6 180°; O4-C5-C6-Cl7 179°   0.74
5          H8-N1-C2-C3 -146°; C2-C3-O4-C5 -132°; C3-O4-C5-C6 -179°; O4-C5-C6-Cl7 -68°  0.87

15
N/C=C\OCCCl conformer 1, 0.00 kcal/mol
N 0.44 1.22 2.06
C 0.33 -0.15 1.90
C 0.64 -0.79 0.77
O 1.08 -0.08 -0.33
C 0.43 -0.43 -1.53
C -1.03 -0.02 -1.55
Cl -1.21 1.75 -1.41
H -0.25 1.62 2.68
H 0.47 1.72 1.18
H 0.07 -0.73 2.77
H 0.63 -1.87 0.68
H 0.97 0.07 -2.33
H 0.48 -1.51 -1.69
H -1.57 -0.46 -0.72
H -1.49 -0.32 -2.49

15
N/C=C\OCCCl conformer 2, 0.19 kcal/mol
N -0.48 -1.92 -1.51
C -1.39 -1.23 -0.70
C -1.18 0.01 -0.24
O -0.09 0.73 -0.68
C 0.55 1.46 0.35
C 1.38 0.54 1.21
Cl 2.14 1.48 2.53
H -0.91 -2.54 -2.17
H 0.18 -1.31 -1.96
H -2.28 -1.76 -0.40
H -1.86 0.51 0.43
H 1.18 2.20 -0.13
H -0.19 1.98 0.97
H 2.18 0.08 0.64
H 0.77 -0.23 1.67

15
N/C=C\OCCCl conformer 3, 0.35 kcal/mol
N 0.60 1.75 1.95
C 1.22 0.57 1.55
C 0.60 -0.41 0.89
O -0.72 -0.26 0.53
C -1.08 -0.99 -0.63
C -0.55 -0.31 -1.87
Cl -1.01 -1.26 -3.31
H -0.27 1.91 1.47
H 1.20 2.56 1.92
H 2.23 0.41 1.89
H 1.06 -1.36 0.67
H -0.70 -2.02 -0.57
H -2.17 -1.03 -0.65
H 0.54 -0.25 -1.85
H -0.97 0.68 -1.98

15
N/C=C\OCCCl conformer 4, 0.74 kcal/mol
N 1.03 -2.53 -0.24
C 1.57 -1.40 -0.85
C 1.09 -0.17 -0.69
O 0.09 0.06 0.22
C -0.66 1.23 -0.04
C -1.71 1.32 1.04
Cl -2.69 2.78 0.79
H 1.72 -3.24 -0.02
H 0.47 -2.31 0.57
H 2.38 -1.56 -1.54
H 1.49 0.69 -1.22
H -0.01 2.11 -0.01
H -1.13 1.17 -1.03
H -1.26 1.38 2.02
H -2.38 0.46 0.99

### N/C=C/OCCN

conformer  shape                                                                                       relative energy (kcal/mol)
1          H8-N1-C2-C3 -9°; C2-C3-O4-C5 -4°; C3-O4-C5-C6 -178°; O4-C5-C6-N7 65°; C5-C6-N7-H16 -61°     0.00
2          H8-N1-C2-C3 -131°; C2-C3-O4-C5 -2°; C3-O4-C5-C6 179°; O4-C5-C6-N7 -62°; C5-C6-N7-H16 55°    0.14
3          H8-N1-C2-C3 -14°; C2-C3-O4-C5 134°; C3-O4-C5-C6 170°; O4-C5-C6-N7 -64°; C5-C6-N7-H16 178°   0.89
4          H8-N1-C2-C3 -9°; C2-C3-O4-C5 -3°; C3-O4-C5-C6 -179°; O4-C5-C6-N7 179°; C5-C6-N7-H16 59°     1.27
5          H8-N1-C2-C3 -9°; C2-C3-O4-C5 -2°; C3-O4-C5-C6 -180°; O4-C5-C6-N7 -179°; C5-C6-N7-H16 -168°  1.29

17
N/C=C/OCCN conformer 1, 0.00 kcal/mol
N 2.48 0.30 -2.40
C 1.54 0.03 -1.38
C 0.64 0.91 -0.95
O -0.21 0.78 0.11
C -0.17 -0.46 0.78
C -1.21 -0.42 1.87
N -2.54 -0.31 1.27
H 2.28 1.18 -2.87
H 2.51 -0.43 -3.09
H 1.67 -0.93 -0.90
H 0.52 1.88 -1.43
H 0.83 -0.62 1.20
H -0.40 -1.27 0.08
H -0.96 0.41 2.55
H -1.15 -1.35 2.43
H -2.59 0.54 0.73
H -3.24 -0.25 1.99

17
N/C=C/OCCN conformer 2, 0.14 kcal/mol
N 2.30 2.50 -0.17
C 1.22 1.59 -0.23
C 0.79 0.89 0.83
O -0.15 -0.10 0.84
C -0.77 -0.38 -0.40
C -1.75 -1.51 -0.17
N -1.16 -2.76 0.28
H 2.07 3.38 -0.60
H 2.60 2.67 0.78
H 0.82 1.43 -1.22
H 1.19 1.05 1.82
H -0.00 -0.68 -1.13
H -1.28 0.51 -0.78
H -2.48 -1.19 0.57
H -2.29 -1.69 -1.10
H -0.60 -2.59 1.11
H -0.52 -3.12 -0.42

17
N/C=C/OCCN conformer 3, 0.89 kcal/mol
N 1.08 -3.44 0.41
C 0.38 -2.24 0.65
C 0.40 -1.18 -0.15
O -0.30 -0.04 0.17
C 0.46 1.15 -0.00
C -0.49 2.31 0.13
N -1.46 2.27 -0.96
H 1.43 -3.51 -0.53
H 0.54 -4.26 0.63
H -0.16 -2.20 1.58
H 0.93 -1.15 -1.10
H 0.92 1.15 -0.99
H 1.24 1.19 0.76
H 0.09 3.24 0.05
H -0.94 2.28 1.13
H -2.13 3.02 -0.86
H -1.98 1.40 -0.90

17
N/C=C/OCCN conformer 4, 1.27 kcal/mol
N -3.11 1.29 -0.79
C -1.83 0.76 -0.52
C -1.63 -0.44 0.03
O -0.44 -0.98 0.44
C 0.71 -0.19 0.20
C 1.91 -0.96 0.71
N 3.18 -0.27 0.50
H -3.84 0.60 -0.66
H -3.18 1.65 -1.73
H -1.01 1.44 -0.72
H -2.45 -1.12 0.23
H 0.62 0.77 0.72
H 0.81 0.02 -0.87
H 1.79 -1.16 1.77
H 1.95 -1.92 0.20
H 3.18 0.62 0.97
H 3.34 -0.09 -0.48

### N/C=C\OCCN

conformer  shape                                                                                       relative energy (kcal/mol)
1          H8-N1-C2-C3 -151°; C2-C3-O4-C5 -136°; C3-O4-C5-C6 63°; O4-C5-C6-N7 57°; C5-C6-N7-H16 -65°   0.00
2          H8-N1-C2-C3 -17°; C2-C3-O4-C5 -152°; C3-O4-C5-C6 -171°; O4-C5-C6-N7 65°; C5-C6-N7-H16 -60°  0.39
3          H8-N1-C2-C3 -145°; C2-C3-O4-C5 -154°; C3-O4-C5-C6 -175°; O4-C5-C6-N7 61°; C5-C6-N7-H16 65°  0.56
4          H8-N1-C2-C3 143°; C2-C3-O4-C5 -157°; C3-O4-C5-C6 71°; O4-C5-C6-N7 61°; C5-C6-N7-H16 -176°   0.62
5          H8-N1-C2-C3 20°; C2-C3-O4-C5 160°; C3-O4-C5-C6 -177°; O4-C5-C6-N7 62°; C5-C6-N7-H16 64°     0.67

17
N/C=C\OCCN conformer 1, 0.00 kcal/mol
N 0.27 -1.86 1.52
C -0.96 -1.20 1.35
C -1.29 -0.59 0.22
O -0.47 -0.71 -0.88
C -0.24 0.52 -1.57
C 0.47 1.53 -0.71
N 1.73 0.98 -0.22
H 0.23 -2.62 2.18
H 0.66 -2.17 0.65
H -1.61 -1.15 2.21
H -2.21 -0.02 0.10
H 0.37 0.25 -2.42
H -1.20 0.92 -1.92
H 0.69 2.40 -1.33
H -0.20 1.86 0.10
H 1.54 0.20 0.40
H 2.23 1.66 0.33

17
N/C=C\OCCN conformer 2, 0.39 kcal/mol
N 0.08 -0.59 2.91
C 0.99 -1.19 2.03
C 0.97 -1.02 0.71
O 0.10 -0.11 0.15
C -0.28 -0.44 -1.18
C -1.04 0.74 -1.73
N -0.16 1.89 -1.83
H -0.41 0.19 2.50
H 0.48 -0.33 3.80
H 1.71 -1.87 2.47
H 1.64 -1.54 0.04
H 0.62 -0.61 -1.78
H -0.90 -1.34 -1.18
H -1.40 0.48 -2.73
H -1.92 0.91 -1.10
H 0.20 2.12 -0.91
H -0.66 2.70 -2.16

17
N/C=C\OCCN conformer 3, 0.56 kcal/mol
N -1.62 -2.46 0.33
C -0.32 -2.51 -0.19
C 0.43 -1.42 -0.41
O -0.02 -0.19 -0.01
C 0.51 0.89 -0.77
C 0.03 2.18 -0.14
N 0.44 2.39 1.24
H -1.84 -3.24 0.93
H -1.83 -1.58 0.77
H 0.06 -3.48 -0.47
H 1.41 -1.47 -0.87
H 1.61 0.84 -0.75
H 0.18 0.81 -1.81
H 0.38 3.01 -0.74
H -1.06 2.19 -0.18
H 1.44 2.48 1.29
H 0.20 1.57 1.79

17
N/C=C\OCCN conformer 4, 0.62 kcal/mol
N 0.16 -2.78 0.21
C 0.74 -1.96 -0.76
C 1.07 -0.69 -0.55
O 0.80 -0.11 0.67
C 0.70 1.31 0.62
C -0.56 1.76 -0.09
N -1.72 1.27 0.63
H -0.53 -3.43 -0.15
H -0.20 -2.26 0.99
H 1.01 -2.43 -1.69
H 1.61 -0.10 -1.27
H 1.58 1.72 0.13
H 0.68 1.64 1.66
H -0.51 1.44 -1.13
H -0.58 2.86 -0.08
H -2.57 1.51 0.14
H -1.68 0.26 0.67

### N/C=C/OCOc1ccccc1

conformer  shape                                                                                     relative energy (kcal/mol)
1          H13-N1-C2-C3 135°; C2-C3-O4-C5 -14°; C3-O4-C5-O6 72°; O4-C5-O6-C7 73°; C5-O6-C7-C8 169°   0.00
2          H13-N1-C2-C3 140°; C2-C3-O4-C5 140°; C3-O4-C5-O6 64°; O4-C5-O6-C7 74°; C5-O6-C7-C8 -13°   0.17
3          H13-N1-C2-C3 -140°; C2-C3-O4-C5 133°; C3-O4-C5-O6 65°; O4-C5-O6-C7 74°; C5-O6-C7-C8 168°  0.25
4          H13-N1-C2-C3 -15°; C2-C3-O4-C5 138°; C3-O4-C5-O6 68°; O4-C5-O6-C7 75°; C5-O6-C7-C8 -14°   0.27
5          H13-N1-C2-C3 -15°; C2-C3-O4-C5 -19°; C3-O4-C5-O6 73°; O4-C5-O6-C7 73°; C5-O6-C7-C8 -11°   0.51

### N/C=C\OCOc1ccccc1

conformer  shape                                                                                      relative energy (kcal/mol)
1          H13-N1-C2-C3 -18°; C2-C3-O4-C5 154°; C3-O4-C5-O6 65°; O4-C5-O6-C7 74°; C5-O6-C7-C8 -12°    0.00
2          H13-N1-C2-C3 -153°; C2-C3-O4-C5 -43°; C3-O4-C5-O6 95°; O4-C5-O6-C7 75°; C5-O6-C7-C8 164°   1.37
3          H13-N1-C2-C3 149°; C2-C3-O4-C5 132°; C3-O4-C5-O6 -173°; O4-C5-O6-C7 75°; C5-O6-C7-C8 174°  1.83
4          H13-N1-C2-C3 19°; C2-C3-O4-C5 150°; C3-O4-C5-O6 71°; O4-C5-O6-C7 -178°; C5-O6-C7-C8 -3°    2.32
5          H13-N1-C2-C3 -17°; C2-C3-O4-C5 155°; C3-O4-C5-O6 -79°; O4-C5-O6-C7 85°; C5-O6-C7-C8 60°    2.49